Relaxed molecules: calculated positions (Å); atoms in the order of the SMILES, hydrogens last

atom x y z
C1 -0.112 -2.627 0.971
N2 -1.286 -1.804 1.135
C3 -2.386 -2.502 1.773
C4 -1.153 -0.473 1.502
C5 -0.084 0.340 1.605
C6 1.360 0.088 1.411
C7 2.342 1.136 1.898
C8 2.129 0.961 0.439
O9 1.456 2.010 -0.190
C10 0.713 1.688 -1.291
C11 0.051 2.753 -1.904
C12 -0.729 2.524 -3.025
C13 -0.857 1.240 -3.549
C14 -0.193 0.188 -2.934
C15 0.595 0.402 -1.805
H16 0.561 -2.178 0.245
H17 -0.420 -3.598 0.591
H18 0.431 -2.783 1.912
H19 -2.154 -2.792 2.807
H20 -2.620 -3.402 1.208
H21 -3.266 -1.864 1.786
H22 -2.115 -0.014 1.691
H23 -0.336 1.371 1.816
H24 1.711 -0.929 1.473
H25 1.911 2.027 2.331
H26 3.279 0.813 2.325
H27 2.908 0.508 -0.163
H28 0.161 3.742 -1.484
H29 -1.240 3.354 -3.494
H30 -1.467 1.064 -4.423
H31 -0.285 -0.815 -3.328
H32 1.096 -0.427 -1.329

Bonds of each atom but hydrogen, with their lengths:
C1: N2 1.443, H16 1.087, H17 1.087, H18 1.098
N2: C1 1.443, C3 1.451, C4 1.387
C3: N2 1.451, H19 1.099, H20 1.088, H21 1.087
C4: N2 1.387, C5 1.347, H22 1.083
C5: C4 1.347, C6 1.479, H23 1.082
C6: C5 1.479, C7 1.517, C8 1.516, H24 1.078
C7: C6 1.517, C8 1.485, H25 1.080, H26 1.079
C8: C6 1.516, C7 1.485, O9 1.396, H27 1.084
O9: C8 1.396, C10 1.367
C10: O9 1.367, C11 1.396, C15 1.390
C11: C10 1.396, C12 1.385, H28 1.080
C12: C11 1.385, C13 1.393, H29 1.082
C13: C12 1.393, C14 1.388, H30 1.080
C14: C13 1.388, C15 1.393, H31 1.082
C15: C10 1.390, C14 1.393, H32 1.079

Double bond: C4=C5
Aromatic bonds: C10:C11, C10:C15, C11:C12, C12:C13, C13:C14, C14:C15

SMILES: CN(C)/C=C\[C@@H]1C[C@@H]1Oc1ccccc1

atom x y z
C1 1.415 1.454 1.710
C2 0.894 0.333 1.197
C3 1.119 -1.028 1.784
C4 0.058 0.377 0.006
C5 -0.582 -0.598 -0.697
C6 -1.204 0.133 -1.728
N7 -2.032 -0.417 -2.787
O8 -2.204 -1.628 -2.740
O9 -2.480 0.344 -3.622
N10 -0.984 1.418 -1.679
O11 -0.180 1.577 -0.574
H12 1.231 2.417 1.260
H13 2.035 1.414 2.593
H14 1.754 -0.960 2.663
H15 1.598 -1.690 1.062
H16 0.175 -1.488 2.075
H17 -0.615 -1.657 -0.526

Bonds of each atom but hydrogen, with their lengths:
C1: C2 1.338, H12 1.079, H13 1.080
C2: C1 1.338, C3 1.499, C4 1.456
C3: C2 1.499, H14 1.087, H15 1.090, H16 1.090
C4: C2 1.456, C5 1.362, O11 1.354
C5: C4 1.362, C6 1.409, H17 1.073
C6: C5 1.409, N7 1.452, N10 1.305
N7: C6 1.452, O8 1.224, O9 1.215
O8: N7 1.224
O9: N7 1.215
N10: C6 1.305, O11 1.376
O11: C4 1.354, N10 1.376

Double bonds: C1=C2, N7=O8
Aromatic bonds: C4:C5, C4:O11, C5:C6, C6:N10, N10:O11

SMILES: C=C(C)c1cc([N+](=O)[O-])no1

atom x y z
C1 2.799 -0.702 0.839
C2 1.883 -0.054 1.555
C3 1.024 1.057 1.040
C4 1.174 2.311 1.904
C5 0.425 3.489 1.297
C6 -0.958 3.096 0.870
C7 -1.352 1.827 0.753
C8 -0.459 0.636 0.989
C9 -0.684 -0.434 -0.054
C10 -0.647 -0.122 -1.414
C11 -0.819 -1.108 -2.376
C12 -1.039 -2.438 -2.013
C13 -1.197 -3.509 -3.055
C14 -1.083 -2.746 -0.656
C15 -0.906 -1.759 0.309
H16 2.970 -0.458 -0.201
H17 3.392 -1.498 1.269
H18 1.726 -0.331 2.595
H19 1.339 1.297 0.019
H20 0.777 2.099 2.901
H21 2.231 2.552 2.023
H22 0.366 4.310 2.015
H23 0.976 3.881 0.437
H24 -1.664 3.889 0.655
H25 -2.373 1.610 0.457
H26 -0.715 0.200 1.962
H27 -0.490 0.905 -1.719
H28 -0.791 -0.843 -3.425
H29 -0.236 -3.968 -3.289
H30 -1.864 -4.297 -2.710
H31 -1.602 -3.099 -3.980
H32 -1.261 -3.769 -0.347
H33 -0.944 -2.023 1.358

Bonds of each atom but hydrogen, with their lengths:
C1: C2 1.331, H16 1.082, H17 1.082
C2: C1 1.331, C3 1.496, H18 1.088
C3: C2 1.496, C4 1.530, C8 1.542, H19 1.095
C4: C3 1.530, C5 1.522, H20 1.094, H21 1.091
C5: C4 1.522, C6 1.500, H22 1.092, H23 1.094
C6: C5 1.500, C7 1.334, H24 1.083
C7: C6 1.334, C8 1.507, H25 1.085
C8: C3 1.542, C7 1.507, C9 1.511, H26 1.097
C9: C8 1.511, C10 1.396, C15 1.392
C10: C9 1.396, C11 1.388, H27 1.083
C11: C10 1.388, C12 1.396, H28 1.082
C12: C11 1.396, C13 1.503, C14 1.392
C13: C12 1.503, H29 1.090, H30 1.089, H31 1.090
C14: C12 1.392, C15 1.392, H32 1.083
C15: C9 1.392, C14 1.392, H33 1.082

Double bonds: C1=C2, C6=C7
Aromatic bonds: C9:C10, C9:C15, C10:C11, C11:C12, C12:C14, C14:C15

SMILES: C=C[C@@H]1CCC=C[C@H]1c1ccc(C)cc1

atom x y z
C1 4.262 3.193 -1.142
C2 3.212 2.432 -0.806
C3 3.336 1.185 -0.076
C4 2.309 0.425 0.346
S5 0.628 0.865 0.162
C6 -0.145 -0.800 0.183
C7 0.107 -1.493 1.483
C8 0.852 -2.591 1.598
C9 -1.617 -0.609 -0.090
C10 -2.214 -1.260 -1.166
C11 -3.577 -1.120 -1.410
C12 -4.353 -0.320 -0.581
C13 -3.761 0.341 0.491
C14 -2.401 0.197 0.737
H15 4.134 4.111 -1.696
H16 5.268 2.912 -0.864
H17 2.214 2.741 -1.094
H18 4.339 0.845 0.152
H19 2.491 -0.494 0.889
H20 0.298 -1.374 -0.632
H21 -0.351 -1.045 2.358
H22 1.009 -3.067 2.555
H23 1.316 -3.045 0.732
H24 -1.611 -1.883 -1.814
H25 -4.028 -1.632 -2.247
H26 -5.410 -0.207 -0.770
H27 -4.359 0.970 1.136
H28 -1.944 0.720 1.567

Bonds of each atom but hydrogen, with their lengths:
C1: C2 1.340, H15 1.080, H16 1.081
C2: C1 1.340, C3 1.450, H17 1.084
C3: C2 1.450, C4 1.346, H18 1.083
C4: C3 1.346, S5 1.747, H19 1.083
S5: C4 1.747, C6 1.836
C6: S5 1.836, C7 1.495, C9 1.509, H20 1.091
C7: C6 1.495, C8 1.332, H21 1.084
C8: C7 1.332, H22 1.080, H23 1.082
C9: C6 1.509, C10 1.392, C14 1.396
C10: C9 1.392, C11 1.392, H24 1.082
C11: C10 1.392, C12 1.389, H25 1.080
C12: C11 1.389, C13 1.392, H26 1.080
C13: C12 1.392, C14 1.390, H27 1.081
C14: C9 1.396, C13 1.390, H28 1.082

Double bonds: C1=C2, C3=C4, C7=C8
Aromatic bonds: C9:C10, C9:C14, C10:C11, C11:C12, C12:C13, C13:C14

SMILES: C=C/C=C\S[C@@H](C=C)c1ccccc1